**Calculated electron affinities of radicals (isolated molecules, 298.15 K, ±3 kJ/mol)**

| radical | anion | electron affinity (kJ/mol) |
| --- | --- | --- |
| C[N]Cc1cnco1 | C[N-]Cc1cnco1 | 107 |
| C[N]Cc1ccno1 | C[N-]Cc1ccno1 | 121 |
| C[N]Cc1cc(N)c(C=NO)c(C)c1N(C)C(C)(N)OC | C[N-]Cc1cc(N)c(C=NO)c(C)c1N(C)C(C)(N)OC | 135 |
| C[N]C[Si](C)(C)C(F)(F)C(=NO)C1CSCO1 | C[N-]C[Si](C)(C)C(F)(F)C(=NO)C1CSCO1 | 139 |
| CNC[Si](C)(CC=O)n1ncc(OC2(N)CCC[C](C=O)CS2)n1 | CNC[Si](C)(CC=O)n1ncc(OC2(N)CCC[C-](C=O)CS2)n1 | 177 |
| CNCc1cc(N)c(C=N[O])c(C)c1N(C)C(C)(N)OC | CNCc1cc(N)c(C=N[O-])c(C)c1N(C)C(C)(N)OC | 203 |
| CNCc1cc([NH])c(C=NO)c(C)c1N(C)C(C)(N)OC | CNCc1cc([NH-])c(C=NO)c(C)c1N(C)C(C)(N)OC | 204 |
| CNCc1cc(N)c(C=NO)c(C)c1N(C)C(C)([NH])OC | CNCc1cc(N)c(C=NO)c(C)c1N(C)C(C)([NH-])OC | 212 |
| CNC[Si](C)(C)C(F)(F)C(=N[O])C1CSCO1 | CNC[Si](C)(C)C(F)(F)C(=N[O-])C1CSCO1 | 256 |
| CNC[Si](C)([CH]C=O)n1ncc(OC2(N)CCCC(C=O)CS2)n1 | CNC[Si](C)([CH-]C=O)n1ncc(OC2(N)CCCC(C=O)CS2)n1 | 280 |